Bonds broken and formed, calculated (isolated molecules, 298.15 K, bond dissociation enthalpies in kJ/mol, ±2 kJ/mol)

C#Cn1nncc1Cl + hydrogen chloride (Cl) -> chloroacetylene (C#CCl) + Clc1cnn[nH]1; broken C-N in C#Cn1nncc1Cl 472.7, Cl-H in hydrogen chloride (Cl) 431.1; formed C-Cl in chloroacetylene (C#CCl) 458.6, N-H in Clc1cnn[nH]1 428.3; ΔH 903.8 - 886.9 = 16.9 kJ/mol

CCC(C)(C)c1ccncc1 + chloromethane (CCl) -> ethane (CC) + CC(C)(CCl)c1ccncc1; broken C-C in CCC(C)(C)c1ccncc1 377.3, C-Cl in chloromethane (CCl) 349.7; formed C-C in ethane (CC) 376.5, C-Cl in CC(C)(CCl)c1ccncc1 357.0; ΔH 727.0 - 733.5 = -6.5 kJ/mol